Computed isomers of C6H7F3O3 (isolated molecules, 298.15 K, ±0.9 kJ/mol):

| isomer | enthalpy above the lowest of these (kJ/mol) |
| --- | --- |
| O=C(O)[C@H]1CC[C@H]1OC(F)(F)F | 6.1 |
| O=C(O)[C@H]1CC[C@@H]1OC(F)(F)F | 0.0 |